Geometry, calculated (isolated molecules, Å, at the energy minimum)

O=C(NF)N[N+](=O)[O-], CH2FN3O3:

10
O=C(NF)N[N+](=O)[O-] CH2FN3O3
O -0.6512 -0.6288 -1.6293
N 0.2622 1.4664 -0.2792
O 0.4362 0.8263 1.9238
F -0.0650 2.7213 0.1876
N 0.3552 -0.7961 0.3601
C 0.3005 0.5631 0.7643
H -0.3494 1.2303 -1.0517
H 0.4170 -1.4513 1.1259
N -0.2912 -1.3640 -0.7252
O -0.4142 -2.5672 -0.6762

Rotational constants (GHz): 4.598, 1.344, 1.057

O=C(NO)NC1CC1, C4H8N2O2:

16
O=C(NO)NC1CC1 C4H8N2O2
H 0.4358 -0.5690 1.2087
C 1.0345 -1.3443 -1.4608
O -1.6707 1.4104 0.0097
H 1.9779 -1.1443 -0.9762
C -0.8409 0.9212 0.7459
H -1.4968 1.8098 2.3980
O 0.0036 0.6304 2.9455
H 0.7852 1.1193 3.2139
N -0.0212 -0.1144 0.4376
H 0.9635 -2.2987 -1.9580
C 0.2933 -0.1726 -2.0438
C -0.1995 -0.8200 -0.7908
H -1.1025 -1.4107 -0.8653
H -0.2852 -0.3233 -2.9409
H 0.7376 0.8038 -1.9349
N -0.6145 1.5024 2.0113

Rotational constants (GHz): 4.261, 1.271, 1.037

O=C(NO)NF, CH3FN2O2:

9
O=C(NO)NF CH3FN2O2
F -2.4437 -0.3520 0.0303
O 1.3869 -0.7225 0.4525
N -1.0956 -0.5840 -0.1945
C -0.4104 0.6408 -0.2215
H 1.4364 1.2543 0.2022
H 1.8454 -1.2159 -0.2330
N 0.9742 0.4563 -0.2115
O -0.9125 1.7183 -0.3736
H -0.7806 -1.1954 0.5491

Rotational constants (GHz): 6.401, 2.803, 1.993

O=C(NO)NOc1ccccc1, C7H8N2O3:

20
O=C(NO)NOc1ccccc1 C7H8N2O3
C 1.2054 1.6555 0.2116
C 0.7270 0.3572 0.0859
C -1.0905 -1.6318 -1.8491
C 0.4690 -0.4337 1.1931
C 1.4282 2.1719 1.4802
H 0.5030 -0.5069 3.3287
O 0.5104 -0.0486 -1.2262
O -3.2130 -0.8337 -2.2648
H 0.8919 -1.8686 -1.8980
H 0.0953 -1.4372 1.0713
N 0.1873 -1.4138 -1.3329
O -1.3999 -2.6896 -2.3643
H 1.8006 3.1807 1.5850
H 1.3532 1.8001 3.5957
N -1.9888 -0.6333 -1.6158
C 0.7025 0.1014 2.4581
C 1.1786 1.3967 2.6092
H -1.6654 0.3139 -1.7373
H 1.3984 2.2386 -0.6774
H -3.0931 -1.7188 -2.6530

Rotational constants (GHz): 2.291, 0.466, 0.459

O=C(NO)Nc1ccc(C(F)(F)F)cc1, C8H7F3N2O2:

22
O=C(NO)Nc1ccc(C(F)(F)F)cc1 C8H7F3N2O2
H 1.1335 3.7021 -2.7840
H -0.8298 1.2497 -1.9519
C -1.3355 -1.3804 0.8858
C -0.3455 -2.6707 2.7823
H 1.9619 0.5813 0.3870
H 1.7712 -1.0911 2.1945
O -0.5777 2.8249 -3.2967
C 1.0480 0.0298 0.5257
O 2.0141 2.2365 -1.0650
H -0.5436 2.4996 -4.2002
C -0.0390 0.2634 -0.3169
N 0.7761 2.7609 -2.8809
F 0.4724 -2.4271 3.8115
F -1.5863 -2.7775 3.2737
F -0.0169 -3.8828 2.3064
C -1.2291 -0.4441 -0.1273
C -0.2514 -1.6161 1.7249
H -2.2600 -1.9204 1.0278
C 0.9309 -0.9120 1.5401
H -2.0737 -0.2559 -0.7774
N -0.0059 1.1748 -1.3793
C 0.9865 2.0552 -1.6801

Rotational constants (GHz): 1.896, 0.231, 0.214

O=C(NO)Nc1ccc([N+](=O)[O-])cc1, C7H7N3O4:

21
O=C(NO)Nc1ccc([N+](=O)[O-])cc1 C7H7N3O4
C -0.0857 2.5713 -0.5496
N -0.6872 -3.5663 1.7314
C -0.8857 0.0579 0.8638
N 0.3659 1.3176 -0.8361
C -1.1283 -1.1619 1.4789
H -1.4224 0.9411 1.1637
H 0.4848 4.4231 -0.9937
H 1.5126 -0.9451 -1.3263
N 0.3281 3.5472 -1.4743
O -0.0456 -4.5374 1.3548
C 0.0702 0.1357 -0.1523
O -0.8235 2.8908 0.3554
H 1.0669 1.2732 -1.5568
O -1.5336 -3.5911 2.6130
C -0.4224 -2.2841 1.0788
H 1.2123 3.3243 -3.1231
O 1.4899 3.2082 -2.2102
H 1.0631 -3.1188 -0.2145
C 0.5301 -2.2264 0.0722
C 0.7724 -1.0110 -0.5399
H -1.8618 -1.2485 2.2647

Rotational constants (GHz): 2.331, 0.287, 0.256